Computed positions (bohr), relaxed molecules. Atoms in the order of the SMILES, hydrogens last

OCCc1nccc(-c2cccs2)n1

{"atoms": ["O", "C", "C", "C", "N", "C", "C", "C", "C", "C", "C", "C", "S", "N", "H", "H", "H", "H", "H", "H", "H", "H", "H", "H"],
 "positions": [[-4.402, 2.333, -3.464], [-3.115, 0.866, -5.288], [-2.947, -1.905, -4.561], [-1.285, -2.426, -2.319], [-0.646, -4.84, -1.915], [0.817, -5.275, 0.091], [1.664, -3.381, 1.682], [0.899, -0.929, 1.114], [1.636, 1.253, 2.622], [3.078, 1.339, 4.782], [3.374, 3.825, 5.724], [2.151, 5.574, 4.261], [0.651, 4.223, 1.745], [-0.585, -0.467, -0.89], [-3.376, 2.237, -1.964], [-1.221, 1.617, -5.629], [-4.189, 1.04, -7.033], [-4.838, -2.611, -4.13], [-2.24, -3.027, -6.139], [1.334, -7.226, 0.425], [2.856, -3.798, 3.282], [3.889, -0.312, 5.662], [4.434, 4.298, 7.399], [2.063, 7.587, 4.536]]}

O=C(CBr)Oc1ccccc1

{"atoms": ["O", "C", "C", "Br", "O", "C", "C", "C", "C", "C", "C", "H", "H", "H", "H", "H", "H", "H"],
 "positions": [[-4.281, -0.706, -0.523], [-3.306, 0.894, -1.793], [-4.696, 2.624, -3.566], [-5.22, 5.84, -1.887], [-0.803, 1.405, -1.848], [0.723, 0.071, -0.156], [2.387, -1.694, -1.128], [4.018, -2.939, 0.516], [3.958, -2.409, 3.088], [2.264, -0.627, 4.024], [0.63, 0.632, 2.399], [-3.609, 3.013, -5.257], [-6.543, 1.853, -3.986], [2.402, -2.07, -3.134], [5.33, -4.319, -0.219], [5.226, -3.376, 4.361], [2.215, -0.213, 6.022], [-0.696, 2.023, 3.086]]}

C/[N+]([O-])=C\CO

{"atoms": ["C", "N", "O", "C", "C", "O", "H", "H", "H", "H", "H", "H", "H"],
 "positions": [[-2.015, -1.582, 1.635], [-2.053, -0.283, -0.823], [-4.032, -0.662, -2.117], [-0.174, 1.147, -1.569], [2.156, 1.598, -0.043], [3.729, -0.573, 0.232], [-3.463, -0.714, 2.803], [-0.167, -1.473, 2.507], [-2.521, -3.532, 1.261], [-0.441, 1.978, -3.413], [3.196, 3.143, -0.926], [1.709, 2.183, 1.877], [4.075, -1.227, -1.424]]}

COC(=O)/C=C/CS

{"atoms": ["C", "O", "C", "O", "C", "C", "C", "S", "H", "H", "H", "H", "H", "H", "H", "H"],
 "positions": [[-0.335, 6.271, 0.765], [0.263, 3.97, -0.521], [-0.043, 1.875, 0.886], [-0.763, 1.906, 3.048], [0.622, -0.405, -0.581], [0.418, -2.693, 0.463], [1.016, -5.078, -0.894], [-1.765, -7.075, -1.221], [-2.299, 6.262, 1.372], [0.872, 6.503, 2.409], [-0.004, 7.764, -0.596], [1.266, -0.137, -2.501], [-0.264, -2.839, 2.389], [2.334, -6.226, 0.197], [1.846, -4.715, -2.739], [-3.159, -5.384, -2.478]]}

CC(=O)NC/C(O)=C\CCO

{"atoms": ["C", "C", "O", "N", "C", "C", "O", "C", "C", "C", "O", "H", "H", "H", "H", "H", "H", "H", "H", "H", "H", "H", "H", "H"],
 "positions": [[3.422, -0.548, -5.705], [3.577, -0.163, -2.894], [5.391, -0.918, -1.657], [1.633, 1.07, -1.802], [1.631, 1.649, 0.891], [1.013, -0.603, 2.51], [2.883, -2.353, 2.694], [-1.176, -0.947, 3.739], [-3.414, 0.787, 3.603], [-5.219, 0.02, 1.485], [-3.961, -0.087, -0.888], [1.657, 0.126, -6.51], [3.647, -2.552, -6.104], [4.994, 0.447, -6.579], [0.067, 1.469, -2.799], [3.512, 2.332, 1.385], [0.281, 3.159, 1.193], [4.159, -1.975, 1.426], [-1.363, -2.675, 4.819], [-2.841, 2.74, 3.298], [-4.445, 0.744, 5.391], [-6.726, 1.405, 1.275], [-6.079, -1.809, 1.912], [-2.645, -1.325, -0.681]]}

O=CC[C@@H](CO)c1ccccc1

{"atoms": ["O", "C", "C", "C", "C", "O", "C", "C", "C", "C", "C", "C", "H", "H", "H", "H", "H", "H", "H", "H", "H", "H", "H", "H"],
 "positions": [[-0.771, 5.719, 4.416], [-2.144, 3.902, 4.552], [-1.95, 1.596, 2.903], [0.264, 1.673, 1.067], [2.752, 1.145, 2.459], [2.815, -1.301, 3.55], [-0.026, -0.129, -1.126], [0.954, 0.526, -3.487], [0.808, -1.129, -5.52], [-0.32, -3.485, -5.223], [-1.296, -4.167, -2.884], [-1.15, -2.499, -0.851], [-3.692, 3.857, 5.953], [-1.828, -0.046, 4.152], [-3.756, 1.42, 1.911], [0.411, 3.59, 0.316], [4.332, 1.408, 1.156], [2.967, 2.473, 4.013], [2.791, -2.512, 2.198], [1.827, 2.36, -3.731], [1.564, -0.578, -7.336], [-0.442, -4.775, -6.801], [-2.179, -5.992, -2.634], [-1.932, -3.055, 0.954]]}